## Conformers, computed (gas phase, atoms numbered as in the SMILES, hydrogens last, ±0.004 eV)

### O=C(O)C[C@H](Br)CCc1ccco1

conformer: shape, relative energy (eV)
1: O1-C2-O3-H14 -2°; O1-C2-C4-C5 134°; C2-C4-C5-Br6 -60°; C4-C5-C7-C8 -176°; C5-C7-C8-C9 57°, 0.000
2: O1-C2-O3-H14 1°; O1-C2-C4-C5 15°; C2-C4-C5-Br6 -167°; C4-C5-C7-C8 -176°; C5-C7-C8-C9 178°, 0.015
3: O1-C2-O3-H14 1°; O1-C2-C4-C5 14°; C2-C4-C5-Br6 -166°; C4-C5-C7-C8 -172°; C5-C7-C8-C9 179°, 0.019
4: O1-C2-O3-H14 1°; O1-C2-C4-C5 12°; C2-C4-C5-Br6 -168°; C4-C5-C7-C8 -175°; C5-C7-C8-C9 64°, 0.030
5: O1-C2-O3-H14 0°; O1-C2-C4-C5 -34°; C2-C4-C5-Br6 -66°; C4-C5-C7-C8 -64°; C5-C7-C8-C9 -54°, 0.043

### Oc1cccnc1/C=N/[C@H]1Cc2nn[nH]c2S1

1: H18-O1-C2-C3 -180°; N6-C7-C8-N9 179°; C8-N9-C10-C11 129°; hydrogen bond O1-H···N9 1.78 Å, 0.000
2: H18-O1-C2-C3 -180°; N6-C7-C8-N9 180°; C8-N9-C10-C11 -125°; hydrogen bond O1-H···N9 1.79 Å, 0.012